Bond strengths, calculated (gas phase, 298.15 K, from a machine-learned potential, ±2 kJ/mol)

CS(=O)(=O)C1CC(C(F)(F)F)OC1=O:

bond: radicals formed | bond dissociation enthalpy (kJ/mol)
C-S: methyl radical ([CH3]) + O=C1OC(C(F)(F)F)CC1[S](=O)=O | 316
C-S: C[S](=O)=O + O=C1[CH]CC(C(F)(F)F)O1 | 271
C-C: CS(=O)(=O)C1C[CH]OC1=O + F[C](F)F | 402
C-F: CS(=O)(=O)C1CC([C](F)F)OC1=O + fluorine atom ([F]) | 529
C-H: [CH2]S(=O)(=O)C1CC(C(F)(F)F)OC1=O + hydrogen atom ([H]) | 438
C-H: CS(=O)(=O)[C]1CC(C(F)(F)F)OC1=O + hydrogen atom ([H]) | 407
C-H: CS(=O)(=O)C1[CH]C(C(F)(F)F)OC1=O + hydrogen atom ([H]) | 417
C-H: CS(=O)(=O)C1C[C](C(F)(F)F)OC1=O + hydrogen atom ([H]) | 419

CSc1nc2ccc(C)cc2[nH]1:

C-S: methyl radical ([CH3]) + Cc1ccc2nc([S])[nH]c2c1 | 278
C-S: C[S] + Cc1ccc2n[c][nH]c2c1 | 385
C-C: CSc1nc2cc[c]cc2[nH]1 + methyl radical ([CH3]) | 432
C-H: [CH2]Sc1nc2ccc(C)cc2[nH]1 + hydrogen atom ([H]) | 401
C-H: CSc1nc2[c]cc(C)cc2[nH]1 + hydrogen atom ([H]) | 478
C-H: CSc1nc2c[c]c(C)cc2[nH]1 + hydrogen atom ([H]) | 472
C-H: [CH2]c1ccc2nc(SC)[nH]c2c1 + hydrogen atom ([H]) | 372
C-H: CSc1nc2ccc(C)[c]c2[nH]1 + hydrogen atom ([H]) | 475
N-H: CSC1=Nc2ccc(C)cc2[N]1 + hydrogen atom ([H]) | 384

C#CCNS(=O)(=O)CBr:

C-C: [C]#C + [CH2]NS(=O)(=O)CBr | 497
C-N: C#C[CH2] + [NH]S(=O)(=O)CBr | 326
N-S: C#CC[NH] + O=[S](=O)CBr | 324
C-S: C#CCN[S](=O)=O + [CH2]Br | 295
C-Br: C#CCNS([CH2])(=O)=O + bromine atom ([Br]) | 289
C-H: [C]#CCNS(=O)(=O)CBr + hydrogen atom ([H]) | 560
C-H: C#C[CH]NS(=O)(=O)CBr + hydrogen atom ([H]) | 356
N-H: C#CC[N]S(=O)(=O)CBr + hydrogen atom ([H]) | 436
C-H: C#CCNS(=O)(=O)[CH]Br + hydrogen atom ([H]) | 414

CN=CC(C)(C)C:

C-N: methyl radical ([CH3]) + CC(C)(C)C=[N] | 309
C-C: [CH]=NC + tert-butyl radical (C[C](C)C) | 365
C-C: CN=C[C](C)C + methyl radical ([CH3]) | 312
C-H: [CH2]N=CC(C)(C)C + hydrogen atom ([H]) | 375
C-H: CN=[C]C(C)(C)C + hydrogen atom ([H]) | 405
C-H: [CH2]C(C)(C)C=NC + hydrogen atom ([H]) | 428